Calculated positions (Å) and forces (eV/Å, ±0.009), a distorted molecule. Atoms in the order of the SMILES, hydrogens last

**C#CC/C=C/C=C/C=C/C#CC**

Energy above the relaxed shape: 0.284 eV

atom x y z Fx Fy Fz
C1 -4.550 -2.496 -2.095 1.643 -1.193 0.567
C2 -3.594 -3.175 -1.747 -1.184 0.640 -0.331
C3 -2.446 -3.985 -1.301 -0.589 0.693 -0.059
C4 -1.334 -3.126 -0.745 1.107 -0.926 0.052
C5 -1.289 -1.789 -0.633 0.533 -0.864 0.095
C6 -0.152 -1.062 -0.127 -0.808 2.246 -0.112
C7 -0.147 0.322 -0.029 1.554 -2.463 0.360
C8 1.022 1.035 0.475 -2.045 1.062 -0.602
C9 0.985 2.399 0.556 2.591 -1.697 1.238
C10 2.110 3.102 1.125 -1.503 -0.437 -0.903
C11 3.030 3.754 1.537 0.584 0.417 0.365
C12 4.148 4.525 2.043 0.933 -0.471 0.488
H13 -5.385 -1.947 -2.416 -0.352 0.281 -0.130
H14 -2.803 -4.698 -0.544 0.185 0.148 -0.130
H15 -2.109 -4.575 -2.160 0.179 0.057 0.188
H16 -0.432 -3.714 -0.467 -0.653 0.493 -0.041
H17 -2.118 -1.226 -0.966 -0.878 0.607 -0.234
H18 0.711 -1.591 0.188 0.684 -0.533 0.217
H19 -1.010 0.853 -0.324 -0.752 0.658 -0.287
H20 1.843 0.449 0.809 0.662 -0.145 0.165
H21 0.124 2.917 0.282 -1.178 0.872 -0.483
H22 4.884 3.870 2.562 -0.471 0.325 -0.453
H23 4.671 5.035 1.236 -0.041 0.027 0.040
H24 3.842 5.254 2.784 -0.201 0.205 -0.009